Computed enthalpies of homolysis (gas phase, 298.15 K, from a machine-learned potential, ±2 kJ/mol)

FC(F)C1CCCOC1

| bond | radicals formed | enthalpy of homolysis (kJ/mol) |
| --- | --- | --- |
| C-F | fluorine atom, [F] + F[CH]C1CCCOC1 | 506 |
| C-C | F[CH]F + [CH]1CCCOC1 | 400 |
| C-H | F[C](F)C1CCCOC1 + hydrogen atom, [H] | 423 |
| C-H | FC(F)[C]1CCCOC1 + hydrogen atom, [H] | 418 |
| C-H | FC(F)C1[CH]CCOC1 + hydrogen atom, [H] | 416 |
| C-H | FC(F)C1C[CH]COC1 + hydrogen atom, [H] | 418 |
| C-H | FC(F)C1CC[CH]OC1 + hydrogen atom, [H] | 403 |
| C-H | FC(F)C1[CH]OCCC1 + hydrogen atom, [H] | 401 |

O=C(O)COC(=O)NCS

| bond | radicals formed | enthalpy of homolysis (kJ/mol) |
| --- | --- | --- |
| C-O | O=[C]COC(=O)NCS + hydroxyl radical, [OH] | 457 |
| C-C | O=[C]O + [CH2]OC(=O)NCS | 376 |
| C-O | [CH2]C(=O)O + [O]C(=O)NCS | 352 |
| C-O | [O]CC(=O)O + O=[C]NCS | 425 |
| C-N | O=[C]OCC(=O)O + [NH]CS | 433 |
| C-N | [NH]C(=O)OCC(=O)O + [CH2]S | 382 |
| C-S | [CH2]NC(=O)OCC(=O)O + sulfanyl radical, [SH] | 291 |
| O-H | [O]C(=O)COC(=O)NCS + hydrogen atom, [H] | 466 |
| C-H | O=C(O)[CH]OC(=O)NCS + hydrogen atom, [H] | 387 |
| N-H | O=C(O)COC(=O)[N]CS + hydrogen atom, [H] | 453 |
| C-H | O=C(O)COC(=O)N[CH]S + hydrogen atom, [H] | 392 |
| S-H | O=C(O)COC(=O)NC[S] + hydrogen atom, [H] | 370 |

ClCNc1ccc[nH]1

| bond | radicals formed | enthalpy of homolysis (kJ/mol) |
| --- | --- | --- |
| C-Cl | chlorine atom, [Cl] + [CH2]Nc1ccc[nH]1 | 338 |
| C-N | [CH2]Cl + [NH]c1ccc[nH]1 | 265 |
| C-N | [NH]CCl + [c]1ccc[nH]1 | 454 |
| C-H | Cl[CH]Nc1ccc[nH]1 + hydrogen atom, [H] | 403 |
| N-H | ClC[N]c1ccc[nH]1 + hydrogen atom, [H] | 335 |
| C-H | ClCNc1[c]cc[nH]1 + hydrogen atom, [H] | 502 |
| C-H | ClCNc1c[c]c[nH]1 + hydrogen atom, [H] | 499 |
| C-H | ClCNc1cc[c][nH]1 + hydrogen atom, [H] | 499 |
| N-H | ClCNC1=CC=C[N]1 + hydrogen atom, [H] | 340 |

C=CCSC=CC1CC1

| bond | radicals formed | enthalpy of homolysis (kJ/mol) |
| --- | --- | --- |
| C-C | vinyl radical, [CH]=C + [CH2]SC=CC1CC1 | 393 |
| C-S | allyl radical, [CH2]C=C + [S]C=CC1CC1 | 220 |
| C-S | C=CC[S] + [CH]=CC1CC1 | 366 |
| C-C | [CH]=CSCC=C + [CH]1CC1 | 466 |
| C-H | [CH]=CCSC=CC1CC1 + hydrogen atom, [H] | 466 |
| C-H | C=[C]CSC=CC1CC1 + hydrogen atom, [H] | 458 |
| C-H | C=C[CH]SC=CC1CC1 + hydrogen atom, [H] | 345 |
| C-H | C=CCS[C]=CC1CC1 + hydrogen atom, [H] | 436 |
| C-H | C=CCSC=[C]C1CC1 + hydrogen atom, [H] | 450 |
| C-H | C=CCSC=C[C]1CC1 + hydrogen atom, [H] | 388 |
| C-H | C=CCSC=CC1[CH]C1 + hydrogen atom, [H] | 457 |

CCC(N)=S

| bond | radicals formed | enthalpy of homolysis (kJ/mol) |
| --- | --- | --- |
| C-C | methyl radical, [CH3] + [CH2]C(N)=S | 334 |
| C-C | ethyl radical, [CH2]C + N[C]=S | 352 |
| C-N | CC[C]=S + amino radical, [NH2] | 407 |
| C-H | [CH2]CC(N)=S + hydrogen atom, [H] | 424 |
| C-H | C[CH]C(N)=S + hydrogen atom, [H] | 368 |
| N-H | CCC([NH])=S + hydrogen atom, [H] | 397 |

CCc1cccc(OCC(F)(F)F)c1

| bond | radicals formed | enthalpy of homolysis (kJ/mol) |
| --- | --- | --- |
| C-C | methyl radical, [CH3] + [CH2]c1cccc(OCC(F)(F)F)c1 | 324 |
| C-C | ethyl radical, [CH2]C + FC(F)(F)COc1c[c]ccc1 | 429 |
| C-O | CCc1c[c]ccc1 + [O]CC(F)(F)F | 426 |
| C-O | CCc1cccc([O])c1 + [CH2]C(F)(F)F | 273 |
| C-C | [CH2]Oc1cccc(CC)c1 + F[C](F)F | 397 |
| C-F | CCc1cccc(OC[C](F)F)c1 + fluorine atom, [F] | 533 |
| C-H | [CH2]Cc1cccc(OCC(F)(F)F)c1 + hydrogen atom, [H] | 425 |
| C-H | C[CH]c1cccc(OCC(F)(F)F)c1 + hydrogen atom, [H] | 367 |
| C-H | CCc1[c]ccc(OCC(F)(F)F)c1 + hydrogen atom, [H] | 476 |
| C-H | CCc1c[c]cc(OCC(F)(F)F)c1 + hydrogen atom, [H] | 471 |
| C-H | CCc1cc[c]c(OCC(F)(F)F)c1 + hydrogen atom, [H] | 472 |
| C-H | CCc1cccc(O[CH]C(F)(F)F)c1 + hydrogen atom, [H] | 406 |
| C-H | CCc1[c]c(OCC(F)(F)F)ccc1 + hydrogen atom, [H] | 471 |

C=C(C)SC

| bond | radicals formed | enthalpy of homolysis (kJ/mol) |
| --- | --- | --- |
| C-C | C=[C]SC + methyl radical, [CH3] | 393 |
| C-S | C=[C]C + C[S] | 342 |
| C-S | C=C(C)[S] + methyl radical, [CH3] | 281 |
| C-H | [CH]=C(C)SC + hydrogen atom, [H] | 464 |
| C-H | [CH2]C(=C)SC + hydrogen atom, [H] | 370 |
| C-H | [CH2]SC(=C)C + hydrogen atom, [H] | 393 |

CS(=O)CCc1ccc(C#N)cc1

| bond | radicals formed | enthalpy of homolysis (kJ/mol) |
| --- | --- | --- |
| C-S | methyl radical, [CH3] + N#Cc1ccc(CC[S]=O)cc1 | 229 |
| C-S | C[S]=O + [CH2]Cc1ccc(C#N)cc1 | 231 |
| C-C | [CH2]S(C)=O + [CH2]c1ccc(C#N)cc1 | 325 |
| C-C | [CH2]CS(C)=O + N#Cc1cc[c]cc1 | 430 |
| C-C | CS(=O)CCc1cc[c]cc1 + [C]#N | 561 |
| C-H | [CH2]S(=O)CCc1ccc(C#N)cc1 + hydrogen atom, [H] | 424 |
| C-H | CS(=O)[CH]Cc1ccc(C#N)cc1 + hydrogen atom, [H] | 411 |
| C-H | CS(=O)C[CH]c1ccc(C#N)cc1 + hydrogen atom, [H] | 365 |
| C-H | CS(=O)CCc1[c]cc(C#N)cc1 + hydrogen atom, [H] | 477 |
| C-H | CS(=O)CCc1c[c]c(C#N)cc1 + hydrogen atom, [H] | 478 |